Heats of reaction, computed (gas phase, 298.15 K, machine-learned potential, ±3 kJ/mol)

reaction: ΔH (kJ/mol)
- C#CCC(N)CC(C)C + C ⇌ C#C + CCC(N)CC(C)C: 36